## Enthalpies of isomers (computed, isolated molecules, 298.15 K)

### C8H14N2 (±0.5 kcal/mol)

isomer,enthalpy above the lowest of these (kcal/mol)
N#CCC[C@H](CN)C1CC1,22.3
CC[C@H]1CCC[C@H](C#N)N1,0.0
C=CC[C@H](CN)CCC#N,17.5

### C13H11N3O2S (±0.8 kcal/mol)

isomer,enthalpy above the lowest of these (kcal/mol)
C=Cc1cc(SC)nc(C(=O)Oc2ccncc2)n1,18.1
O=S(=O)(Nc1ccc2[nH]cnc2c1)c1ccccc1,0.0
CC(=O)Nc1ccccc1/N=C/c1nscc1C=O,7.1
Nc1cc(S(=O)(=O)c2ccc3cnccc3c2)c[nH]1,13.3

### C8H10O2 (±0.2 kcal/mol)

isomer,enthalpy above the lowest of these (kcal/mol)
C=C/C=C\C(=O)CC(C)=O,2.6
C=C/C=C/C(=O)CC(C)=O,0.0

### C17H28N2Si (±0.3 kcal/mol)

isomer,enthalpy above the lowest of these (kcal/mol)
C[Si](C)(C)[C@]12CCCCc3cncnc3[C@@H]1CCCC2,0.0
C[Si](C)(C)[C@]12CCCCc3cncnc3[C@H]1CCCC2,2.2

### C4H8N2OS (±0.4 kcal/mol)

isomer,enthalpy above the lowest of these (kcal/mol)
NC(=O)C/C=N/CS,17.6
CC(=O)CNC(N)=S,7.3
C=CCNC(=O)NS,25.0
C=C(C)NC(=O)NS,19.3
C[S@](=O)C1=NNCC1,62.5
CC(=O)N/C=N/CS,14.9
NC[C@H]1NC(=O)[C@@H]1S,26.4
CS[C@](N)(C#N)CO,30.1
CC(=O)NCC(N)=S,0.0
CNC(=S)N[C@H]1CO1,42.4
CS[C@](O)(C#N)CN,28.2
O=C(NS)NC1CC1,31.6

### C3H8N2OS2 (±0.4 kcal/mol)

isomer,enthalpy above the lowest of these (kcal/mol)
N[C@H](S)C(=O)NCS,0.0
CONC(=S)NSC,57.2
OCCNC(=S)NS,15.1
CSNC(=S)NCO,9.2
CSNC(=O)NSC,8.2

### C4H13BO3Si (±0.4 kcal/mol)

isomer,enthalpy above the lowest of these (kcal/mol)
C[Si](C)(C)COB(O)O,0.0
CC(C)CO[SiH2]B(O)O,38.2

### C10H22N4O2 (±0.3 kcal/mol)

isomer,enthalpy above the lowest of these (kcal/mol)
COCNCC(=O)N[C@H]1CNCC[C@@H]1CN,1.3
COCNCC(=O)N[C@H]1CNCC[C@H]1CN,0.0